## Calculated vibrations (gas phase, harmonic)

### O=C(Nc1ccncc1)N[C@@H]1CC[C@H](C(=O)O)C1, C12H15N3O3

Vibrational wavenumbers, cm⁻¹: 22, 29, 33, 52, 73, 96, 115, 165, 197, 231, 252, 261, 293, 350, 381, 391, 410, 421, 440, 537, 570, 599, 626, 634, 644, 674, 746, 747, 768, 784, 794, 804, 827, 852, 862, 879, 915, 928, 972, 975, 980, 1006, 1007, 1020, 1039, 1075, 1088, 1098, 1115, 1125, 1171, 1186, 1211, 1226, 1242, 1257, 1269, 1287, 1302, 1322, 1326, 1330, 1347, 1355, 1362, 1392, 1440, 1443, 1485, 1496, 1509, 1527, 1554, 1574, 1636, 1647, 1763, 1784, 3052, 3063, 3074, 3107, 3108, 3125, 3129, 3134, 3166, 3172, 3183, 3262, 3548, 3625, 3759
Zero-point energy: 169.9 kcal/mol
Entropy at 298.15 K (vibrations below 60 cm^-1 counted as 60): 539.1 J/(mol K)
Rotational constants (GHz): 0.967, 0.186, 0.165

### COCOC[N+](=O)[O-], C3H7NO4

Vibrational wavenumbers, cm⁻¹: 48, 59, 95, 140, 184, 274, 341, 435, 514, 571, 616, 712, 901, 954, 966, 1082, 1137, 1187, 1191, 1203, 1261, 1304, 1342, 1372, 1407, 1436, 1479, 1498, 1501, 1519, 1532, 1632, 3025, 3064, 3087, 3098, 3140, 3160, 3176
Zero-point energy: 73.8 kcal/mol
Entropy at 298.15 K (vibrations below 60 cm^-1 counted as 60): 387.4 J/(mol K)
Rotational constants (GHz): 5.492, 1.042, 0.981

### CN(C)CNC(=O)[C@@H](N)c1ccc(N)cc1, C11H18N4O

Vibrational wavenumbers, cm⁻¹: 19, 34, 46, 78, 84, 89, 165, 207, 213, 249, 263, 276, 278, 292, 332, 344, 369, 385, 404, 416, 427, 468, 516, 520, 579, 626, 647, 656, 685, 712, 745, 819, 832, 840, 860, 865, 887, 936, 961, 978, 1033, 1047, 1069, 1079, 1092, 1106, 1123, 1131, 1146, 1168, 1198, 1200, 1227, 1241, 1277, 1305, 1310, 1328, 1333, 1350, 1355, 1380, 1422, 1443, 1472, 1473, 1493, 1497, 1507, 1510, 1519, 1553, 1562, 1633, 1652, 1657, 1674, 1751, 2946, 2962, 3000, 3038, 3075, 3078, 3088, 3123, 3134, 3170, 3171, 3192, 3196, 3502, 3568, 3589, 3596, 3670
Zero-point energy: 183.7 kcal/mol
Entropy at 298.15 K (vibrations below 60 cm^-1 counted as 60): 537.6 J/(mol K)
Rotational constants (GHz): 0.734, 0.343, 0.280

### COB(O)[C@@H]1N[C@@H]2SC[C@@H](Br)[C@H]2[C@H](CN)[C@@H]1OC(F)(F)F, C10H17BBrF3N2O3S

Vibrational wavenumbers, cm⁻¹: 37, 40, 49, 61, 62, 65, 85, 86, 107, 118, 140, 147, 175, 181, 190, 195, 213, 225, 254, 276, 303, 326, 371, 393, 433, 446, 458, 502, 536, 569, 578, 588, 608, 629, 646, 667, 689, 695, 740, 766, 807, 834, 848, 855, 874, 905, 924, 932, 992, 1002, 1012, 1039, 1043, 1065, 1086, 1102, 1125, 1137, 1144, 1161, 1166, 1176, 1188, 1191, 1211, 1216, 1234, 1240, 1254, 1264, 1286, 1295, 1308, 1315, 1326, 1335, 1343, 1376, 1388, 1396, 1403, 1418, 1428, 1440, 1479, 1485, 1504, 1508, 1511, 1530, 1671, 2961, 2984, 3009, 3017, 3050, 3051, 3058, 3084, 3095, 3124, 3128, 3140, 3154, 3505, 3539, 3622, 3779
Zero-point energy: 185.4 kcal/mol
Entropy at 298.15 K (vibrations below 60 cm^-1 counted as 60): 655.5 J/(mol K)
Rotational constants (GHz): 0.363, 0.147, 0.126

### O=C(NC1CCSCC1)c1ccc2c(c1)CCCC2, C16H21NOS

Vibrational wavenumbers, cm⁻¹: 22, 32, 47, 70, 80, 111, 136, 173, 178, 204, 237, 284, 298, 320, 338, 340, 376, 414, 435, 440, 457, 464, 466, 496, 547, 592, 606, 642, 680, 710, 718, 737, 774, 790, 800, 827, 845, 852, 885, 912, 923, 929, 948, 956, 964, 975, 1010, 1015, 1036, 1074, 1087, 1099, 1108, 1108, 1145, 1153, 1160, 1169, 1188, 1206, 1225, 1230, 1238, 1258, 1269, 1280, 1289, 1306, 1315, 1330, 1337, 1345, 1354, 1362, 1374, 1383, 1393, 1396, 1413, 1450, 1470, 1476, 1479, 1479, 1485, 1492, 1497, 1506, 1530, 1551, 1617, 1660, 1725, 3017, 3018, 3021, 3025, 3032, 3032, 3039, 3044, 3053, 3072, 3075, 3076, 3086, 3088, 3091, 3109, 3110, 3165, 3184, 3186, 3632
Zero-point energy: 216.2 kcal/mol
Entropy at 298.15 K (vibrations below 60 cm^-1 counted as 60): 557.4 J/(mol K)
Rotational constants (GHz): 1.211, 0.115, 0.110

### CC[C@@H]1CCC[C@@](C/C=N/O)(C(C)=O)N1, C11H20N2O2

Vibrational wavenumbers, cm⁻¹: 42, 57, 66, 90, 99, 122, 141, 166, 181, 207, 218, 265, 275, 306, 319, 340, 360, 387, 397, 424, 464, 484, 506, 542, 568, 609, 653, 697, 772, 814, 851, 876, 885, 914, 938, 955, 958, 978, 994, 1004, 1013, 1041, 1061, 1080, 1102, 1121, 1148, 1162, 1173, 1192, 1205, 1243, 1249, 1272, 1299, 1308, 1322, 1332, 1345, 1371, 1380, 1385, 1395, 1399, 1416, 1419, 1437, 1468, 1475, 1479, 1487, 1488, 1495, 1503, 1504, 1512, 1533, 1700, 1759, 2948, 3017, 3027, 3028, 3033, 3037, 3047, 3051, 3073, 3080, 3086, 3098, 3100, 3111, 3116, 3120, 3151, 3161, 3503, 3846
Zero-point energy: 192.8 kcal/mol
Entropy at 298.15 K (vibrations below 60 cm^-1 counted as 60): 533.9 J/(mol K)
Rotational constants (GHz): 0.681, 0.420, 0.355